Conformers, computed (isolated molecules, atoms numbered as in the SMILES, hydrogens last, ±0.1 kcal/mol):

FC(F)[C@@H]1CC[C@H]2CC[C@@H]3CCCCC[C@@]32C1

| conformer | shape | energy above the lowest (kcal/mol) |
| --- | --- | --- |
| 1 | F1-C2-C4-C5 -70°; C2 on C4 axial; C8 on C7 axial; C15 on C16 axial; C10 on C16 equatorial | 0.00 |
| 2 | F1-C2-C4-C5 -61° | 1.15 |
| 3 | F1-C2-C4-C5 -175° | 1.26 |
| 4 | F1-C2-C4-C5 36°; C2 on C4 axial; C8 on C7 axial; C15 on C16 axial; C10 on C16 equatorial | 2.04 |
| 5 | F1-C2-C4-C5 -71°; C2 on C4 axial; C8 on C7 axial; C15 on C16 axial; C10 on C16 equatorial | 3.34 |

CP(C)(=O)c1cccc([C@@H]2CO2)c1

| conformer | shape | energy above the lowest (kcal/mol) |
| --- | --- | --- |
| 1 | C1-P2-C5-C6 -120°; C8-C9-C10-C11 -127° | 0.00 |
| 2 | C1-P2-C5-C6 56°; C8-C9-C10-C11 51° | 0.03 |
| 3 | C1-P2-C5-C6 126°; C8-C9-C10-C11 46° | 0.42 |
| 4 | C1-P2-C5-C6 53°; C8-C9-C10-C11 -139° | 0.70 |

OCc1cccc(-c2ccncc2)c1

| conformer | shape | energy above the lowest (kcal/mol) |
| --- | --- | --- |
| 1 | H15-O1-C2-C3 173°; O1-C2-C3-C4 156°; C6-C7-C8-C9 -144° | 0.00 |
| 2 | H15-O1-C2-C3 -172°; O1-C2-C3-C4 27°; C6-C7-C8-C9 -143° | 0.22 |
| 3 | H15-O1-C2-C3 0°; O1-C2-C3-C4 86°; C6-C7-C8-C9 -37° | 0.51 |

O=C(c1ccccc1)c1cc2[nH]cnc2cn1

| conformer | shape | energy above the lowest (kcal/mol) |
| --- | --- | --- |
| 1 | O1-C2-C3-C4 24°; O1-C2-C9-C10 21° | 0.00 |
| 2 | O1-C2-C3-C4 23°; O1-C2-C9-C10 -135° | 3.87 |